Computed positions (bohr) and forces (hartree/bohr, ±0.00018), distorted molecules. Atoms in the order of the SMILES, hydrogens last

## C=C(C)[C@@H]1CC[C@H](C#N)CC1

Energy above the relaxed shape: 0.3662 hartree

atom x y z Fx Fy Fz
C1 -2.359 4.084 -3.542 -0.0598 0.0802 -0.0488
C2 -2.337 2.322 -1.878 -0.1243 0.0275 0.0375
C3 -4.515 1.458 -0.325 -0.0953 0.1061 -0.0248
C4 -0.341 1.192 -0.890 0.2305 -0.0910 0.0052
C5 -0.443 -1.697 -1.393 0.1498 0.0473 -0.1232
C6 2.725 -2.940 -0.990 -0.3351 -0.2234 0.3164
C7 3.204 -2.502 2.058 0.1605 -0.0688 -0.1558
C8 1.558 -3.748 3.394 -0.1554 -0.1390 0.1522
N9 0.210 -4.999 4.786 0.0617 0.0624 -0.0706
C10 3.418 0.023 2.447 -0.0051 0.1647 0.0245
C11 0.758 1.402 1.950 -0.0030 -0.0071 -0.0506
H12 -0.579 4.623 -4.209 0.0224 0.0121 -0.0180
H13 -4.164 5.422 -4.167 0.0493 -0.0465 0.0179
H14 -5.151 -0.323 -0.609 -0.0094 -0.0597 -0.0031
H15 -4.429 2.026 1.608 0.0106 -0.0065 0.0162
H16 -6.560 2.719 -0.817 0.0577 -0.0324 0.0049
H17 1.591 1.816 -2.014 -0.0435 -0.0131 0.0138
H18 -1.364 -3.036 -0.563 -0.0731 -0.0654 0.0582
H19 -0.454 -1.968 -3.634 -0.0135 0.0036 0.0475
H20 3.610 -2.309 -2.096 0.2429 0.1637 -0.2748
H21 2.231 -5.352 -1.226 0.0236 0.0748 0.0012
H22 5.256 -3.510 2.310 -0.0438 0.0194 0.0014
H23 5.043 1.186 1.573 -0.0295 -0.0267 -0.0192
H24 4.225 0.545 4.269 -0.0223 -0.0069 0.0203
H25 0.898 3.320 2.172 0.0103 0.0494 0.0156
H26 -1.076 0.922 2.542 -0.0063 -0.0247 0.0561

## O=CC=C=CCc1ccccc1

Energy above the relaxed shape: 0.1679 hartree

atom x y z Fx Fy Fz
O1 6.334 2.070 7.290 -0.0123 -0.0192 -0.0241
C2 5.183 1.677 5.329 0.0040 0.1131 0.0215
C3 4.262 4.001 3.658 0.0214 -0.0676 -0.0234
C4 3.549 3.432 1.273 -0.0734 -0.0103 -0.0371
C5 1.928 2.737 -0.838 0.0374 0.0776 0.2145
C6 -0.817 2.570 -0.508 0.0134 0.0114 -0.1237
C7 -1.492 -0.118 -1.296 -0.0346 0.0398 -0.0509
C8 -1.621 -1.822 0.536 0.0348 -0.0113 0.0906
C9 -2.352 -4.301 0.242 -0.0095 -0.0205 0.0201
C10 -3.521 -4.775 -1.913 -0.0613 -0.0856 -0.1425
C11 -3.892 -3.051 -4.034 0.0659 0.0345 0.0068
C12 -2.425 -0.748 -3.817 -0.0631 0.0208 0.0104
H13 4.626 0.059 4.478 -0.0115 -0.0698 -0.0162
H14 5.302 5.606 4.128 0.0039 0.0350 0.0088
H15 2.959 1.987 -2.100 0.0580 -0.0549 -0.1100
H16 -1.309 3.984 -2.153 -0.0095 -0.0291 0.0205
H17 -1.727 3.451 0.955 -0.0115 0.0067 0.0497
H18 -0.963 -1.235 2.491 -0.0075 -0.0053 -0.0251
H19 -2.397 -5.908 1.551 0.0112 0.0189 0.0054
H20 -4.181 -6.992 -2.766 0.0174 0.0637 0.0434
H21 -4.579 -3.381 -6.028 -0.0014 -0.0097 0.0348
H22 -3.037 0.926 -5.189 0.0281 -0.0382 0.0266

## COC(=O)NC(=O)NC(C)(C)C

Energy above the relaxed shape: 0.3861 hartree

atom x y z Fx Fy Fz
C1 -0.252 8.825 -0.301 -0.1878 -0.4038 -0.1925
O2 1.408 6.837 0.495 -0.0094 0.0452 0.0198
C3 0.398 4.619 0.277 0.0117 -0.0670 -0.0315
O4 -1.425 3.994 -0.946 -0.0149 0.0164 0.0102
N5 2.135 2.840 1.140 0.0613 0.0745 0.0736
C6 2.011 0.300 1.590 -0.0041 -0.0345 -0.1082
O7 3.825 -0.873 2.393 -0.0299 0.0102 0.0198
N8 0.175 -0.759 -0.355 0.3448 -0.2760 0.2368
C9 -0.545 -3.316 0.079 0.0487 0.0138 -0.2572
C10 2.045 -4.942 -1.404 -0.0287 0.0311 0.1485
C11 -0.760 -4.521 2.226 -0.0448 -0.0908 0.2217
C12 -2.891 -3.624 -1.904 0.0027 -0.0342 0.1758
H13 0.314 10.202 0.066 0.1631 0.3808 0.1071
H14 -2.290 8.475 0.245 0.0294 0.0039 0.0000
H15 -0.341 8.540 -2.766 0.0014 0.0163 0.0737
H16 3.680 3.805 2.229 -0.0462 -0.0359 -0.0344
H17 -0.815 0.229 -0.803 -0.3104 0.2975 -0.1328
H18 3.779 -4.621 -0.351 -0.0036 0.0059 0.0023
H19 1.565 -6.755 -1.247 -0.0177 -0.0759 -0.0054
H20 2.076 -4.185 -3.010 0.0061 0.0533 -0.1380
H21 -2.479 -3.694 3.414 0.0325 -0.0126 -0.0129
H22 1.065 -4.239 3.351 -0.0295 -0.0061 -0.0062
H23 -1.243 -6.899 2.510 0.0169 0.0702 -0.0274
H24 -2.602 -2.934 -3.550 0.0211 0.0464 -0.1103
H25 -3.060 -5.611 -1.766 -0.0163 -0.0207 -0.0135
H26 -4.427 -2.695 -0.784 0.0036 -0.0080 -0.0191

## CC(C)(C)CC(=O)OCCCl

Energy above the relaxed shape: 0.0132 hartree

atom x y z Fx Fy Fz
C1 -4.863 1.675 -2.311 -0.0163 -0.0135 0.0455
C2 -2.665 0.306 -0.868 -0.0399 0.0076 0.0069
C3 -3.885 -1.398 1.178 0.0422 -0.0071 -0.0021
C4 -1.207 -1.233 -2.719 0.0382 0.0026 -0.0180
C5 -1.103 2.388 0.317 0.0241 0.0185 0.0065
C6 1.206 1.510 1.757 -0.0013 -0.0265 0.0031
O7 1.146 0.566 3.850 0.0005 0.0119 -0.0075
O8 3.351 1.563 0.358 -0.0160 0.0137 -0.0113
C9 5.551 0.669 1.548 0.0064 -0.0037 0.0030
C10 5.686 -2.184 1.543 -0.0082 -0.0025 0.0056
Cl11 5.962 -3.347 -1.635 0.0009 0.0000 0.0067
H12 -6.107 2.836 -0.943 0.0217 -0.0165 -0.0227
H13 -4.098 2.814 -3.750 0.0064 0.0179 -0.0182
H14 -6.053 0.210 -3.144 -0.0014 0.0031 -0.0014
H15 -2.354 -2.397 2.233 -0.0100 0.0071 -0.0064
H16 -4.857 -0.275 2.556 -0.0128 0.0026 0.0038
H17 -4.981 -2.878 0.295 -0.0106 0.0014 -0.0003
H18 -2.354 -2.598 -3.711 -0.0053 -0.0058 0.0014
H19 -0.319 -0.031 -4.218 -0.0087 -0.0056 0.0113
H20 0.437 -2.201 -1.846 -0.0119 0.0013 -0.0027
H21 -0.456 3.730 -1.122 -0.0019 -0.0042 -0.0009
H22 -2.175 3.481 1.684 -0.0069 -0.0020 0.0007
H23 5.486 1.301 3.488 0.0052 0.0008 0.0075
H24 7.164 1.515 0.555 -0.0066 -0.0037 0.0025
H25 3.932 -3.009 2.385 0.0186 0.0065 -0.0075
H26 7.370 -2.727 2.625 -0.0063 -0.0041 -0.0056

## O=P(O)(O)Oc1ccco1

Energy above the relaxed shape: 0.0063 hartree

atom x y z Fx Fy Fz
O1 2.169 -4.162 0.784 0.0040 -0.0144 -0.0150
P2 2.140 -1.954 2.363 -0.0092 0.0353 0.0140
O3 -0.138 -1.802 4.279 0.0012 0.0053 -0.0030
O4 4.459 -1.501 4.164 0.0248 -0.0143 -0.0172
O5 2.000 0.803 0.946 0.0155 -0.0351 0.0256
C6 0.090 1.167 -0.651 -0.0071 0.0093 -0.0172
C7 -1.015 -0.168 -2.528 0.0138 -0.0389 0.0030
C8 -2.813 1.467 -3.596 -0.0246 0.0075 -0.0212
C9 -2.658 3.693 -2.358 0.0116 -0.0136 0.0001
O10 -0.809 3.518 -0.549 -0.0095 0.0153 0.0045
H11 -1.054 -3.362 4.385 0.0000 -0.0014 -0.0015
H12 5.970 -2.364 3.458 -0.0211 0.0140 0.0118
H13 -0.602 -2.144 -3.028 -0.0026 0.0163 0.0042
H14 -4.108 1.059 -5.156 0.0081 0.0016 0.0095
H15 -3.570 5.448 -2.605 -0.0047 0.0127 0.0024

## C=CC[C@H](C=C)C[C@H](C=C)C(=C)C

Energy above the relaxed shape: 0.0165 hartree

atom x y z Fx Fy Fz
C1 0.814 -5.618 -1.247 -0.0040 -0.0072 -0.0129
C2 -1.227 -5.739 0.235 0.0114 0.0039 0.0122
C3 -1.849 -3.878 2.344 -0.0129 -0.0231 -0.0207
C4 -0.564 -1.348 2.145 -0.0216 0.0100 0.0001
C5 -1.005 0.005 4.606 0.0473 0.0185 0.0117
C6 0.905 0.819 6.134 -0.0057 -0.0158 -0.0113
C7 -1.716 0.215 -0.131 -0.0034 0.0048 0.0600
C8 -0.185 2.587 -0.540 0.0015 0.0152 -0.0334
C9 -1.508 4.433 -2.328 -0.0250 -0.0265 -0.0043
C10 -3.682 3.935 -3.583 0.0096 0.0242 -0.0011
C11 2.457 2.060 -1.615 -0.0022 0.0085 0.0309
C12 4.508 2.626 -0.218 -0.0383 0.0029 -0.0015
C13 2.627 0.944 -4.145 -0.0403 -0.0126 -0.0131
H14 2.099 -4.032 -1.209 0.0007 0.0006 0.0018
H15 1.211 -7.057 -2.693 -0.0033 0.0063 0.0099
H16 -2.439 -7.383 0.184 -0.0014 -0.0014 -0.0043
H17 -3.920 -3.706 2.304 0.0028 0.0061 0.0033
H18 -1.425 -4.828 4.117 0.0027 0.0010 0.0041
H19 1.438 -1.674 1.929 0.0074 0.0042 -0.0031
H20 -2.879 0.492 5.127 -0.0180 -0.0004 0.0023
H21 0.629 1.720 7.960 -0.0057 0.0003 -0.0057
H22 2.894 0.411 5.688 -0.0109 0.0016 -0.0016
H23 -3.690 0.720 0.519 0.0189 -0.0042 -0.0107
H24 -1.838 -0.961 -1.731 -0.0015 -0.0119 -0.0220
H25 0.093 3.633 1.189 -0.0005 -0.0018 0.0109
H26 -0.609 6.210 -2.587 0.0072 0.0134 -0.0020
H27 -4.557 5.390 -4.825 0.0094 -0.0136 0.0111
H28 -4.702 2.185 -3.383 0.0004 -0.0026 0.0002
H29 4.323 3.504 1.610 0.0002 -0.0004 0.0028
H30 6.298 2.291 -0.941 0.0327 -0.0051 -0.0103
H31 1.550 -0.856 -4.282 0.0040 0.0097 0.0032
H32 4.480 0.496 -4.643 0.0326 -0.0029 -0.0099
H33 1.742 2.169 -5.572 0.0057 -0.0016 0.0034

## NC(=O)NC(=O)NB(O)O

Energy above the relaxed shape: 0.0140 hartree

atom x y z Fx Fy Fz
N1 0.192 -1.862 -5.186 0.0355 -0.0015 -0.0153
C2 -2.082 -1.518 -4.189 0.0318 0.0080 0.0606
O3 -4.101 -1.992 -4.990 -0.0472 -0.0113 -0.0386
N4 -2.047 -0.651 -1.619 -0.0026 0.0149 0.0115
C5 -0.017 0.035 -0.117 -0.0355 -0.0242 -0.0100
O6 2.131 -0.273 -0.784 0.0462 0.0031 -0.0178
N7 -0.581 0.786 2.237 -0.0406 0.0178 0.0234
B8 1.238 1.594 4.095 -0.0103 -0.0056 0.0404
O9 3.730 1.384 3.779 0.0133 0.0014 -0.0209
O10 0.270 2.282 6.457 -0.0221 -0.0107 -0.0467
H11 1.855 -1.466 -4.181 -0.0303 -0.0053 -0.0131
H12 0.215 -2.627 -6.945 0.0025 0.0051 0.0096
H13 -3.822 -0.435 -0.894 0.0111 -0.0018 -0.0085
H14 -2.473 0.892 2.728 0.0235 0.0001 -0.0059
H15 4.052 0.834 2.035 -0.0001 0.0020 0.0114
H16 1.531 2.775 7.573 0.0247 0.0080 0.0198